# Proton affinities, computed (isolated molecules, 298.15 K, machine-learned potential, ±0.4 kcal/mol)

## O=C(O)C(O)CS

| ion formed | atom | proton affinity (kcal/mol) |
| --- | --- | --- |
| OC(=[OH+])C(O)CS | O | 194.0 |
| O=C(O)C([OH2+])CS | O | 189.9 |
| O=C(O)C(O)C[SH2+] | S | 189.4 |
| O=C([OH2+])C(O)CS | O | 173.7 |

## O=C(O)C(O)Cc1ccco1

| ion formed | atom | proton affinity (kcal/mol) |
| --- | --- | --- |
| OC(=[OH+])C(O)Cc1ccco1 | O | 201.5 |
| O=C(O)C([OH2+])Cc1ccco1 | O | 197.1 |
| O=C([OH2+])C(O)Cc1ccco1 | O | 178.4 |

## O=C(O)CC(O)CS

| ion formed | atom | proton affinity (kcal/mol) |
| --- | --- | --- |
| OC(=[OH+])CC(O)CS | O | 203.4 |
| O=C(O)CC(O)C[SH2+] | S | 194.1 |

## O=C(O)CC(O)O

| ion formed | atom | proton affinity (kcal/mol) |
| --- | --- | --- |
| OC(=[OH+])CC(O)O | O | 199.8 |
| O=C([OH2+])CC(O)O | O | 182.7 |